## Computed reaction energies (gas phase, 298.15 K, machine-learned potential, ±3 kJ/mol)

reaction	ΔH (kJ/mol)
O=C(O)n1ccnn1 + CN ⇌ CNC(=O)n1ccnn1 + O	-50.2
O=C(O)n1ccnn1 + O[N+](=O)[O-] ⇌ O=C(O)n1cc([N+](=O)[O-])nn1 + O	-87.3
O=C(O)n1ccnn1 + ClCl ⇌ O=C(O)n1nncc1Cl + Cl	-87.6
O=C(O)n1ccnn1 + O[N+](=O)[O-] ⇌ O=C(O)n1nncc1[N+](=O)[O-] + O	-50.6
O=C(O)n1cnc(O)n1 + CN ⇌ CNC(=O)n1cnc(O)n1 + O	-49.0
O=C(O)n1cnc(O)n1 + ClCl ⇌ O=C(O)n1nc(O)nc1Cl + Cl	-95.7
O=C(O)n1cnc(O)n1 + O[N+](=O)[O-] ⇌ O=C(O)n1nc(O)nc1[N+](=O)[O-] + O	-52.7
O=C(O)n1cnc(O)n1 + CO ⇌ COC(=O)n1cnc(O)n1 + O	-10.5